**Geometry and vibrations (computed, gas phase, Å, at the energy minimum)**

CC(=O)Nc1ccc(OC(C)=O)o1, C8H9NO4

22
CC(=O)Nc1ccc(OC(C)=O)o1
H -1.123 2.867 0.513
O -0.578 0.037 -2.223
O -0.482 -0.335 0.724
H 3.569 -1.306 -0.189
C -1.162 0.717 0.232
H -2.575 -0.524 -3.761
H 1.065 -1.116 3.083
H 2.889 0.289 0.217
C -0.741 1.891 0.749
H -3.632 0.494 -2.744
O -2.153 0.423 -0.646
C 2.381 -1.305 1.556
O 3.004 -2.185 2.106
H 0.930 2.200 2.237
C -2.906 -0.316 -2.750
C -1.729 0.051 -1.909
H 1.853 -0.939 -0.492
C 0.322 1.540 1.644
C 0.448 0.193 1.594
H -3.387 -1.195 -2.325
C 2.695 -0.782 0.181
N 1.315 -0.698 2.201

Vibrational wavenumbers, cm⁻¹: 37, 42, 55, 78, 89, 100, 115, 133, 280, 327, 355, 366, 439, 479, 506, 527, 589, 599, 605, 638, 660, 772, 790, 804, 859, 877, 892, 996, 1003, 1028, 1032, 1040, 1062, 1072, 1214, 1230, 1269, 1284, 1326, 1395, 1411, 1414, 1439, 1478, 1480, 1486, 1490, 1634, 1683, 1782, 1846, 3056, 3070, 3128, 3145, 3179, 3188, 3268, 3284, 3601
Zero-point energy: 437 kJ/mol
Entropy at 298.15 K (vibrations below 60 cm^-1 counted as 60): 482.8 J/(mol K)
Rotational constants (GHz): 1.557, 0.463, 0.399

CC(=O)Nc1ccc(S(C)(=O)=O)o1, C7H9NO4S

22
CC(=O)Nc1ccc(S(C)(=O)=O)o1
O 0.388 -4.057 -0.890
H -0.620 4.390 1.167
O -0.365 -0.365 -0.506
C 0.270 -1.576 -0.400
H 0.704 5.044 0.202
C 1.504 -1.423 0.141
H -0.679 4.261 -0.595
C 0.507 0.548 -0.024
C -0.020 4.240 0.270
H -1.348 -3.473 1.188
S -0.561 -2.990 -0.976
C -1.817 -3.260 0.233
H 2.205 -2.218 0.324
H -0.874 1.967 -0.497
O -1.210 -2.669 -2.208
H 2.514 0.491 0.802
H -2.447 -2.376 0.284
O 1.824 2.833 0.884
H -2.392 -4.114 -0.117
C 0.721 2.935 0.395
N 0.026 1.840 -0.068
C 1.670 -0.026 0.391

Vibrational wavenumbers, cm⁻¹: 39, 42, 49, 93, 94, 107, 173, 213, 255, 267, 316, 344, 361, 392, 455, 460, 503, 563, 596, 614, 626, 686, 779, 788, 817, 895, 934, 968, 976, 982, 1001, 1026, 1038, 1059, 1167, 1212, 1237, 1245, 1276, 1352, 1374, 1393, 1409, 1460, 1463, 1478, 1497, 1551, 1579, 1647, 1776, 3056, 3060, 3132, 3165, 3172, 3179, 3276, 3308, 3646
Zero-point energy: 428 kJ/mol
Entropy at 298.15 K (vibrations below 60 cm^-1 counted as 60): 485.5 J/(mol K)
Rotational constants (GHz): 2.095, 0.324, 0.300